Computed positions (Å), displacements from the relaxed shape (Å), forces (eV/Å, ±0.009) and work on the way back, half of force times distance (eV), distorted molecules. Atoms in the order of the SMILES, hydrogens last

## O/C(=C/Br)C1CC1

atom x y z dx dy dz Fx Fy Fz work
O1 1.828 -0.618 1.061 0.087 -0.017 -0.047 3.077 0.909 5.052 -0.007
C2 1.084 -0.591 0.075 0.153 0.006 0.072 -6.274 0.938 -8.677 0.790
C3 1.097 -1.569 -0.864 0.116 0.099 -0.072 1.963 -3.189 2.742 0.143
Br4 -0.019 -1.839 -2.321 -0.067 -0.056 0.094 -0.168 0.261 -0.255 0.014
C5 -0.048 0.798 -0.431 -0.169 0.173 -0.223 0.808 -9.979 7.524 1.770
C6 -1.380 0.486 -0.228 -0.017 -0.056 0.153 -3.038 6.591 -5.609 0.588
C7 -1.015 1.012 1.010 -0.214 -0.063 0.105 3.102 5.851 0.695 0.480
H8 1.597 0.184 1.532 0.106 0.032 -0.117 0.446 0.143 0.793 0.020
H9 1.675 -2.605 -0.495 0.071 -0.087 0.074 -1.383 2.817 -1.343 0.221
H10 0.622 1.368 -0.730 -0.007 -0.046 0.019 4.527 6.185 -3.296 0.189
H11 -1.832 1.295 -1.022 -0.009 0.060 0.046 -0.275 -1.848 2.176 0.004
H12 -1.848 -0.362 -0.321 -0.047 0.081 0.038 -1.859 -4.790 -0.689 0.163
H13 -0.865 2.319 1.076 0.007 0.187 -0.027 -1.092 -4.385 0.581 0.422
H14 -0.781 0.309 1.796 0.103 -0.128 0.022 0.165 0.495 0.306 0.020

Sum of the work: 4.817 eV. Energy above the relaxed shape: 5.768 eV

## C=CC[C@H](/C=C/C(=O)OC)OC=C

atom x y z dx dy dz Fx Fy Fz work
C1 -2.212 3.992 -0.758 0.020 0.024 -0.058 0.084 -2.453 0.479 0.042
C2 -1.514 3.112 0.035 0.008 -0.063 -0.066 -1.520 3.954 -0.346 0.119
C3 -1.616 1.672 0.076 -0.057 -0.009 0.033 4.058 0.843 -3.596 0.179
C4 -0.161 1.104 -0.340 0.028 0.025 -0.070 -2.052 -1.661 3.740 0.180
C5 -0.298 -0.410 -0.457 0.003 -0.012 0.020 -1.242 2.867 -2.915 0.048
C6 0.232 -1.287 0.330 0.016 0.038 0.002 -0.469 -2.558 -1.622 0.054
C7 0.064 -2.705 -0.054 0.056 0.052 -0.083 -0.173 -2.179 3.194 0.194
O8 -0.639 -3.201 -0.867 -0.014 -0.002 0.031 -0.819 0.389 -2.235 0.029
O9 0.610 -3.576 0.889 -0.017 -0.047 -0.049 1.021 4.030 0.867 0.125
C10 0.425 -4.908 0.727 -0.052 0.026 0.010 3.317 -1.296 -0.430 0.105
O11 0.633 1.427 0.824 -0.027 0.005 0.008 -0.198 -0.237 -0.829 0.001
C12 1.966 1.359 0.627 -0.033 -0.077 0.041 1.291 1.412 0.158 0.072
C13 2.607 1.033 -0.514 -0.044 -0.009 -0.006 1.978 -0.385 0.317 0.043
H14 -2.939 3.530 -1.442 -0.039 -0.029 0.005 0.306 0.615 0.017 0.015
H15 -2.154 5.071 -0.678 0.015 0.027 -0.051 0.162 -0.269 -0.001 0.002
H16 -0.949 3.634 0.783 -0.089 0.023 -0.056 0.694 -0.305 0.375 0.045
H17 -1.815 1.298 0.985 0.069 0.032 -0.014 -0.902 -1.437 3.110 0.076
H18 -2.218 1.348 -0.701 0.050 -0.006 0.018 -1.787 -0.839 -1.173 0.053
H19 0.249 1.527 -1.209 0.051 -0.017 -0.026 0.326 0.770 -1.145 -0.017
H20 -0.898 -0.678 -1.360 -0.022 0.045 -0.023 0.617 -0.244 0.872 0.022
H21 0.778 -1.040 1.145 -0.026 0.029 -0.052 1.647 0.540 2.298 0.073
H22 0.866 -5.188 -0.207 -0.012 0.021 0.048 -0.129 -0.570 -0.757 0.023
H23 0.978 -5.469 1.487 -0.056 -0.054 -0.026 0.055 0.540 0.120 0.018
H24 -0.532 -5.196 0.800 0.042 0.016 0.040 -3.654 -0.895 -0.074 0.085
H25 2.489 1.848 1.496 -0.026 0.017 0.048 -0.446 -0.905 -1.007 0.026
H26 3.766 1.085 -0.542 0.042 -0.058 -0.020 -2.326 -0.022 0.161 0.050
H27 2.130 0.573 -1.383 -0.038 -0.041 -0.012 0.163 0.299 0.421 0.012

Sum of the work: 1.676 eV. Energy above the relaxed shape: 1.668 eV

## NC(=O)c1ccc(CCl)o1

atom x y z dx dy dz Fx Fy Fz work
N1 -1.922 -0.385 2.039 0.007 0.030 0.002 2.354 -0.535 -2.495 0.002
C2 -1.501 0.808 1.552 -0.035 0.027 -0.046 1.645 -4.585 -0.127 0.088
O3 -1.835 1.800 2.049 0.010 -0.055 0.026 -1.530 5.068 1.283 0.130
C4 -0.432 0.701 0.558 0.002 -0.002 0.011 0.931 1.252 -1.231 0.007
C5 0.218 1.731 -0.093 0.001 0.048 0.036 1.535 -8.440 -1.689 0.232
C6 1.133 0.947 -1.037 0.043 -0.071 0.004 -0.920 3.929 0.336 0.159
C7 0.890 -0.350 -0.839 -0.015 -0.035 0.008 1.158 0.555 -0.224 0.019
C8 1.485 -1.520 -1.422 -0.011 -0.014 0.058 1.924 -1.097 -1.785 0.055
Cl9 0.335 -2.303 -2.573 0.004 0.024 -0.001 0.055 -0.129 0.163 0.002
O10 0.016 -0.542 0.126 0.040 -0.015 0.004 -2.041 0.486 1.601 0.041
H11 -2.642 -0.400 2.647 0.036 0.011 -0.057 -2.583 -0.057 2.251 0.111
H12 -1.591 -1.223 1.621 0.060 0.049 0.023 -0.064 -0.479 -0.132 0.015
H13 0.167 2.698 0.005 0.091 -0.040 -0.011 -0.508 4.873 0.604 0.124
H14 1.733 1.504 -1.782 -0.031 0.041 -0.031 -0.232 -1.051 0.583 0.027
H15 2.405 -1.291 -2.039 0.054 -0.071 0.044 -1.205 0.148 0.661 0.023
H16 1.837 -2.278 -0.723 0.042 -0.033 0.020 -0.518 0.064 0.203 0.010

Sum of the work: 1.045 eV. Energy above the relaxed shape: 1.033 eV

## CSCOC(=O)C[N+](=O)[O-]

atom x y z dx dy dz Fx Fy Fz work
C1 -2.082 -1.424 -0.969 0.002 0.006 0.044 -0.523 -1.229 -0.647 0.018
S2 -2.761 0.053 -0.239 0.004 0.009 -0.013 0.132 -0.036 0.286 0.002
C3 -1.636 0.283 1.113 -0.012 -0.017 -0.005 0.339 1.207 0.324 0.013
O4 -0.413 1.054 0.755 0.019 0.020 0.001 -1.067 -1.050 0.292 0.020
C5 0.622 0.271 0.413 -0.003 -0.028 0.016 -0.398 3.300 0.182 0.044
O6 0.661 -0.893 0.379 -0.016 0.004 0.016 0.052 -2.979 -0.011 0.006
C7 1.719 1.211 0.052 -0.047 -0.017 0.007 1.649 0.741 0.740 0.042
N8 2.911 0.392 -0.357 -0.026 -0.026 0.015 -1.806 1.431 -0.814 0.001
O9 3.712 0.113 0.460 -0.026 -0.002 -0.035 1.867 -0.695 2.476 0.067
O10 2.971 0.105 -1.517 -0.025 0.002 0.032 -0.101 -0.538 -1.972 0.031
H11 -1.911 -2.251 -0.253 0.012 -0.038 0.024 -0.242 0.636 -0.270 0.017
H12 -2.821 -1.756 -1.727 0.015 0.001 0.001 0.265 0.123 0.567 -0.002
H13 -1.175 -1.258 -1.522 -0.018 -0.042 0.011 0.435 0.269 -0.002 0.010
H14 -2.127 0.948 1.835 -0.003 0.013 -0.005 0.143 -0.368 -0.226 0.002
H15 -1.320 -0.650 1.574 0.013 -0.004 0.008 -0.126 0.022 -0.095 0.001
H16 2.070 1.844 0.918 0.016 0.027 0.008 -0.659 -0.746 -0.895 0.019
H17 1.432 1.833 -0.792 -0.052 -0.033 -0.005 0.040 -0.088 0.065 0.000

Sum of the work: 0.292 eV. Energy above the relaxed shape: 0.288 eV

## C/C=C/N(C)CCOC

atom x y z dx dy dz Fx Fy Fz work
C1 -1.995 -2.983 -0.137 0.000 0.000 0.000 -0.027 0.016 -0.011 0.000
C2 -1.587 -1.602 -0.548 0.000 0.000 0.000 -0.014 -0.018 -0.003 0.000
C3 -0.311 -1.271 -0.794 0.000 0.000 0.000 0.012 -0.042 0.028 0.000
N4 0.167 -0.063 -1.274 0.000 0.000 0.000 0.063 0.004 -0.064 0.000
C5 -0.795 1.003 -1.441 0.000 0.000 0.000 0.031 0.012 0.021 0.000
C6 1.495 0.309 -0.829 0.000 0.000 0.000 -0.418 0.625 0.027 0.000
C7 1.605 0.707 0.630 0.000 0.000 0.000 -0.325 1.003 1.346 0.000
O8 0.974 2.000 0.979 0.002 0.048 0.161 0.215 -3.797 -10.500 0.936
C9 0.996 2.346 2.169 0.000 0.000 0.000 0.375 1.646 7.268 0.000
H10 -2.657 -3.444 -0.873 0.000 0.000 0.000 0.009 0.004 0.002 0.000
H11 -1.126 -3.629 -0.023 0.000 0.000 0.000 0.016 -0.005 0.002 0.000
H12 -2.533 -2.975 0.812 0.000 0.000 0.000 0.001 0.004 0.005 0.000
H13 -2.371 -0.865 -0.669 0.000 0.000 0.000 0.007 -0.003 0.002 0.000
H14 0.467 -2.016 -0.651 0.000 0.000 0.000 -0.015 -0.003 0.000 0.000
H15 -1.559 0.687 -2.152 0.000 0.000 0.000 0.000 0.008 0.010 0.000
H16 -0.286 1.879 -1.836 0.000 0.000 0.000 -0.001 0.004 -0.007 0.000
H17 -1.283 1.285 -0.503 0.000 0.000 0.000 0.005 0.000 0.014 0.000
H18 2.156 -0.544 -0.999 0.000 0.000 0.000 0.019 0.049 0.138 0.000
H19 1.851 1.132 -1.449 0.000 0.000 0.000 0.004 -0.023 -0.052 0.000
H20 1.132 -0.056 1.262 0.000 0.000 0.000 0.029 0.036 -0.026 0.000
H21 2.663 0.776 0.917 0.000 0.000 0.000 -0.059 0.026 -0.010 0.000
H22 0.465 1.625 2.799 0.000 0.000 0.000 -0.098 0.037 0.706 0.000
H23 2.024 2.437 2.535 0.000 0.000 0.000 0.215 0.199 0.655 0.000
H24 0.506 3.312 2.237 0.000 0.000 0.000 -0.045 0.220 0.451 0.000

Sum of the work: 0.936 eV. Energy above the relaxed shape: 0.820 eV

## CC(C)OC(=O)C[S@](C)=O

atom x y z dx dy dz Fx Fy Fz work
C1 -0.344 -1.282 -2.853 0.139 -0.054 -0.010 -5.362 -0.645 -2.254 0.344
C2 -0.478 -0.163 -1.926 0.005 -0.002 -0.151 -0.373 0.814 3.397 0.258
C3 0.635 0.779 -1.955 -0.022 -0.046 -0.037 2.017 -7.503 -8.338 -0.305
O4 -0.311 -0.712 -0.584 0.023 0.157 -0.070 5.026 -6.684 -5.797 0.264
C5 -0.816 -0.375 0.403 -0.066 -0.146 -0.172 -6.685 10.534 10.112 1.418
O6 -1.432 0.859 0.486 -0.111 0.024 -0.099 1.693 -4.656 -0.392 0.130
C7 -0.669 -1.014 1.759 -0.288 -0.022 -0.058 21.783 -7.457 -29.744 2.192
S8 1.234 -0.196 2.762 0.100 0.086 0.208 2.245 -2.919 -7.406 0.783
C9 0.447 1.190 3.080 0.031 -0.066 -0.055 -3.573 3.500 2.732 0.246
O10 2.080 0.081 1.363 0.046 0.015 -0.068 -1.816 -0.675 4.384 0.196
H11 0.640 -1.812 -2.746 0.183 -0.036 0.082 -1.186 0.516 -0.864 0.153
H12 -0.798 -0.690 -3.849 -0.199 0.077 -0.026 2.303 -1.963 1.681 0.327
H13 -1.417 -1.994 -2.708 -0.116 -0.064 -0.017 3.563 1.439 -0.110 0.252
H14 -1.469 0.250 -1.674 -0.032 -0.112 0.070 0.137 0.565 -1.724 0.094
H15 0.699 1.545 -1.515 0.055 -0.007 -0.404 -0.070 9.701 8.400 1.733
H16 1.684 0.404 -2.049 0.075 0.106 -0.155 -1.077 -0.680 0.587 0.122
H17 0.630 1.349 -2.855 0.063 -0.002 0.013 -0.514 -0.171 -2.102 0.030
H18 -1.058 -0.922 2.398 0.116 0.011 -0.162 -18.041 3.873 27.052 3.216
H19 -0.076 -2.059 1.460 0.064 -0.033 -0.126 -2.039 2.192 1.623 0.204
H20 -0.052 1.784 2.326 0.001 0.007 0.022 -0.320 -0.789 -0.868 0.012
H21 1.103 1.900 3.490 -0.142 0.071 -0.050 1.334 0.838 0.864 0.087
H22 -0.309 0.987 3.930 -0.002 -0.051 0.011 0.958 0.165 -1.235 0.012

Sum of the work: 11.769 eV. Energy above the relaxed shape: 11.476 eV